**Enthalpies of homolysis (calculated, gas phase, 298.15 K, machine-learned potential, ±2 kJ/mol)**

CC(=O)CNC(N)=O:

bond: radicals formed; enthalpy of homolysis (kJ/mol)
- C-C: [CH3] + NC(=O)NC[C]=O; 364
- C-C: C[C]=O + [CH2]NC(N)=O; 330
- C-N: [CH2]C(C)=O + [NH]C(N)=O; 366
- C-N: CC(=O)C[NH] + N[C]=O; 400
- C-N: CC(=O)CN[C]=O + [NH2]; 408
- C-H: [CH2]C(=O)CNC(N)=O + [H]; 403
- C-H: CC(=O)[CH]NC(N)=O + [H]; 337
- N-H: CC(=O)C[N]C(N)=O + [H]; 441
- N-H: CC(=O)CNC([NH])=O + [H]; 453

CC(=O)CCC=C=CC1CC1:

- C-C: [CH3] + O=[C]CCC=C=CC1CC1; 358
- C-C: C[C]=O + [CH2]CC=C=CC1CC1; 359
- C-C: [CH2]C(C)=O + [CH2]C=C=CC1CC1; 307
- C-C: [CH2]CC(C)=O + [CH]=C=CC1CC1; 331
- C-C: [CH]=C=CCCC(C)=O + [CH]1CC1; 377
- C-H: [CH2]C(=O)CCC=C=CC1CC1 + [H]; 405
- C-H: CC(=O)[CH]CC=C=CC1CC1 + [H]; 393
- C-H: CC(=O)C[CH]C=C=CC1CC1 + [H]; 369
- C-H: CC(=O)CC[C]=C=CC1CC1 + [H]; 370
- C-H: CC(=O)CCC=C=[C]C1CC1 + [H]; 369
- C-H: CC(=O)CCC=C=C[C]1CC1 + [H]; 417
- C-H: CC(=O)CCC=C=CC1[CH]C1 + [H]; 457

CC#CC(Br)CCOC(F)(F)F:

- C-C: [CH3] + [C]#CC(Br)CCOC(F)(F)F; 532
- C-C: [C]#CC + FC(F)(F)OCC[CH]Br; 509
- C-Br: CC#C[CH]CCOC(F)(F)F + [Br]; 244
- C-C: CC#C[CH]Br + [CH2]COC(F)(F)F; 334
- C-C: [CH2]C(Br)C#CC + [CH2]OC(F)(F)F; 376
- C-O: [CH2]CC(Br)C#CC + [O]C(F)(F)F; 417
- C-O: CC#CC(Br)CC[O] + F[C](F)F; 440
- C-F: CC#CC(Br)CCO[C](F)F + [F]; 537
- C-H: [CH2]C#CC(Br)CCOC(F)(F)F + [H]; 380
- C-H: CC#C[C](Br)CCOC(F)(F)F + [H]; 366
- C-H: CC#CC(Br)[CH]COC(F)(F)F + [H]; 414
- C-H: CC#CC(Br)C[CH]OC(F)(F)F + [H]; 415

COC(=O)c1cccnc1O:

- C-O: [CH3] + [O]C(=O)c1cccnc1O; 381
- C-O: C[O] + O=[C]c1cccnc1O; 429
- C-C: CO[C]=O + Oc1[c]cccn1; 462
- C-O: COC(=O)c1[c]nccc1 + [OH]; 489
- C-H: [CH2]OC(=O)c1cccnc1O + [H]; 418
- C-H: COC(=O)c1[c]ccnc1O + [H]; 473
- C-H: COC(=O)c1c[c]cnc1O + [H]; 481
- C-H: COC(=O)c1cc[c]nc1O + [H]; 448
- O-H: COC(=O)c1cccnc1[O] + [H]; 431

N#CC(Cc1ccc(N)cc1)c1ccc(F)cc1:

- C-C: [C]#N + Nc1ccc(C[CH]c2ccc(F)cc2)cc1; 456
- C-C: N#C[CH]c1ccc(F)cc1 + [CH2]c1ccc(N)cc1; 251
- C-C: [CH2]C(C#N)c1ccc(F)cc1 + Nc1cc[c]cc1; 449
- C-N: N#CC(Cc1cc[c]cc1)c1ccc(F)cc1 + [NH2]; 437
- C-C: N#C[CH]Cc1ccc(N)cc1 + Fc1cc[c]cc1; 402
- C-F: N#CC(Cc1ccc(N)cc1)c1cc[c]cc1 + [F]; 530
- C-H: N#C[C](Cc1ccc(N)cc1)c1ccc(F)cc1 + [H]; 345
- C-H: N#CC([CH]c1ccc(N)cc1)c1ccc(F)cc1 + [H]; 375
- C-H: N#CC(Cc1[c]cc(N)cc1)c1ccc(F)cc1 + [H]; 470
- C-H: N#CC(Cc1c[c]c(N)cc1)c1ccc(F)cc1 + [H]; 474
- N-H: N#CC(Cc1ccc([NH])cc1)c1ccc(F)cc1 + [H]; 381
- C-H: N#CC(Cc1ccc(N)cc1)c1[c]cc(F)cc1 + [H]; 473
- C-H: N#CC(Cc1ccc(N)cc1)c1c[c]c(F)cc1 + [H]; 483

C=COC(C=CC(F)F)OC:

- C-O: [CH]=C + COC([O])C=CC(F)F; 419
- C-O: C=C[O] + CO[CH]C=CC(F)F; 216
- C-C: C=CO[CH]OC + [CH]=CC(F)F; 422
- C-C: [CH]=CC(OC)OC=C + F[CH]F; 442
- C-F: C=COC(C=C[CH]F)OC + [F]; 443
- C-O: C=CO[CH]C=CC(F)F + C[O]; 312
- C-O: C=COC([O])C=CC(F)F + [CH3]; 357
- C-H: [CH]=COC(C=CC(F)F)OC + [H]; 478
- C-H: C=[C]OC(C=CC(F)F)OC + [H]; 459
- C-H: C=CO[C](C=CC(F)F)OC + [H]; 353
- C-H: C=COC([C]=CC(F)F)OC + [H]; 470
- C-H: C=COC(C=[C]C(F)F)OC + [H]; 472
- C-H: C=COC(C=C[C](F)F)OC + [H]; 379
- C-H: [CH2]OC(C=CC(F)F)OC=C + [H]; 412

Cc1cc(C(C)C)ccc1N(C)C:

- C-C: [CH3] + CC(C)c1c[c]c(N(C)C)cc1; 420
- C-C: Cc1c[c]ccc1N(C)C + C[CH]C; 422
- C-C: C[CH]c1ccc(N(C)C)c(C)c1 + [CH3]; 319
- C-N: Cc1[c]ccc(C(C)C)c1 + C[N]C; 389
- C-N: C[N]c1ccc(C(C)C)cc1C + [CH3]; 279
- C-H: [CH2]c1cc(C(C)C)ccc1N(C)C + [H]; 372
- C-H: Cc1[c]c(C(C)C)ccc1N(C)C + [H]; 466
- C-H: C[C](C)c1ccc(N(C)C)c(C)c1 + [H]; 363
- C-H: [CH2]C(C)c1ccc(N(C)C)c(C)c1 + [H]; 425
- C-H: Cc1cc(C(C)C)[c]cc1N(C)C + [H]; 467
- C-H: Cc1cc(C(C)C)c[c]c1N(C)C + [H]; 467
- C-H: [CH2]N(C)c1ccc(C(C)C)cc1C + [H]; 383